## Proton affinities (calculated, gas phase, 298.15 K, from a machine-learned potential, ±1.9 kJ/mol)

### CCNCCl

| ion formed | atom | proton affinity (kJ/mol) |
| --- | --- | --- |
| CC[NH2+]CCl | N | 884.3 |

### C=CC(OC#N)S(C)=O

| ion formed | atom | proton affinity (kJ/mol) |
| --- | --- | --- |
| C=CC(OC#N)S(C)=[OH+] | O | 854.1 |

### CCc1cnn[nH]1

| ion formed | atom | proton affinity (kJ/mol) |
| --- | --- | --- |
| CCc1c[nH+]n[nH]1 | N | 920.4 |
| CCc1cn[nH+][nH]1 | N | 871.3 |

### O=[N+]([O-])NC1CCCC1

| ion formed | atom | proton affinity (kJ/mol) |
| --- | --- | --- |
| O=[N+]([O-])[NH2+]C1CCCC1 | N | 803.8 |